Geometry and vibrations (calculated, gas phase, Å, at the energy minimum)

C[C@@H]1[C@H](O)[C@]1(F)NC(=O)c1ccc(B(O)O)c(C(F)(F)F)c1NO, C12H13BF4N2O5

Vibrational wavenumbers, cm⁻¹: 22, 29, 34, 56, 70, 73, 91, 104, 124, 141, 158, 160, 164, 174, 184, 211, 224, 270, 271, 293, 309, 321, 334, 354, 383, 405, 430, 447, 492, 507, 512, 521, 526, 538, 559, 578, 592, 600, 610, 623, 659, 669, 678, 704, 719, 754, 767, 807, 821, 843, 855, 869, 899, 955, 973, 993, 995, 1020, 1035, 1040, 1055, 1075, 1114, 1127, 1150, 1153, 1165, 1185, 1187, 1213, 1222, 1262, 1294, 1314, 1345, 1353, 1373, 1381, 1399, 1424, 1426, 1432, 1441, 1491, 1494, 1504, 1521, 1546, 1564, 1612, 1655, 1747, 3049, 3120, 3139, 3146, 3177, 3184, 3209, 3542, 3584, 3672, 3749, 3847, 3889
Zero-point energy: 7.258 eV
Entropy at 298.15 K (vibrations below 60 cm^-1 counted as 60): 662.2 J/(mol K)
Rotational constants (GHz): 0.486, 0.127, 0.114

37
C[C@@H]1[C@H](O)[C@]1(F)NC(=O)c1ccc(B(O)O)c(C(F)(F)F)c1NO
H -4.515 3.153 -3.185
C 0.184 0.660 -2.060
N 1.456 -0.410 1.086
O 4.358 -0.103 0.717
O -4.084 0.911 -3.900
H -2.180 -1.356 1.108
C -1.163 -0.367 -0.341
C 3.216 -0.457 2.907
H 0.067 -2.500 1.249
H -3.778 0.013 -4.028
C 2.393 -1.117 1.852
H 3.994 1.384 3.665
C -0.954 1.177 -2.657
H 3.377 -1.076 3.779
O -3.794 2.854 -2.626
C 0.094 -0.085 -0.890
C -2.308 0.159 -0.960
C 3.861 -1.001 1.639
H 1.164 0.838 -2.479
B -3.449 1.571 -2.890
H -0.857 1.773 -3.555
H 2.234 1.269 3.728
C -2.221 0.948 -2.112
O 2.326 -0.877 -0.968
C 1.385 -0.529 -0.278
F -3.914 -1.479 -0.412
C 3.114 1.025 3.134
H 0.588 -0.176 1.550
F -4.650 0.448 -1.018
H 4.404 -1.934 1.748
F 1.922 -2.393 2.164
N -1.230 -1.153 0.838
H 3.057 1.554 2.186
F -3.743 0.203 0.916
C -3.655 -0.161 -0.374
O -0.638 -2.433 0.593
H 3.940 -0.332 -0.126

C[C@@H]1[C@H](CN)SC[C@@H]1O, C6H13NOS

Vibrational wavenumbers, cm⁻¹: 72, 141, 186, 243, 248, 275, 298, 328, 354, 384, 445, 538, 620, 656, 720, 763, 782, 815, 869, 912, 936, 956, 1001, 1019, 1038, 1084, 1101, 1139, 1143, 1169, 1232, 1240, 1254, 1297, 1316, 1340, 1365, 1377, 1389, 1414, 1426, 1478, 1499, 1504, 1520, 1524, 1637, 3011, 3024, 3040, 3048, 3064, 3069, 3081, 3112, 3132, 3139, 3448, 3498, 3589
Zero-point energy: 5.288 eV
Entropy at 298.15 K (vibrations below 60 cm^-1 counted as 60): 392.1 J/(mol K)
Rotational constants (GHz): 1.572, 1.451, 1.157

22
C[C@@H]1[C@H](CN)SC[C@@H]1O
S -0.688 2.113 -0.005
C -0.054 -1.834 -0.865
N 1.919 0.594 0.690
H -0.732 -2.667 -0.684
H -0.091 0.947 -2.010
H 2.902 0.389 0.802
H -2.065 -1.083 1.040
H 0.273 -1.887 -1.904
H 1.966 -0.201 -1.233
H 2.015 1.556 -1.211
H -1.664 -0.466 -1.189
C 0.061 0.737 -0.951
H 0.585 -0.317 1.545
H -1.733 1.367 2.040
C -0.758 -0.518 -0.578
C -1.240 -0.387 0.870
H 0.811 -1.969 -0.219
H 1.741 1.490 1.128
C -1.765 1.042 1.003
C 1.570 0.681 -0.728
H -2.785 1.117 0.629
O -0.266 -0.705 1.830

C[C@H]1[C@H](CN)SC[C@@H]1O, C6H13NOS

Vibrational wavenumbers, cm⁻¹: 61, 144, 171, 229, 251, 260, 296, 319, 337, 404, 467, 542, 580, 656, 734, 774, 789, 820, 870, 915, 934, 964, 997, 1024, 1048, 1068, 1120, 1130, 1144, 1154, 1193, 1236, 1255, 1301, 1317, 1325, 1347, 1366, 1395, 1413, 1424, 1478, 1504, 1510, 1511, 1525, 1638, 3008, 3035, 3048, 3051, 3058, 3070, 3071, 3110, 3118, 3139, 3456, 3500, 3592
Zero-point energy: 5.281 eV
Entropy at 298.15 K (vibrations below 60 cm^-1 counted as 60): 395.0 J/(mol K)
Rotational constants (GHz): 1.595, 1.276, 1.232

22
C[C@H]1[C@H](CN)SC[C@@H]1O
H -2.599 -0.792 0.336
S -0.615 -0.754 1.698
H -1.605 -0.495 -1.786
H 0.896 -1.454 -0.966
O 0.082 -1.538 -1.501
H -0.942 2.742 -0.259
N 2.147 -1.075 0.319
H 3.143 -1.183 0.185
H -1.667 -2.294 0.169
H 0.199 1.477 1.392
H 0.487 0.978 -1.281
C -1.366 1.776 -0.531
H 2.350 0.994 0.258
H -1.844 1.878 -1.504
H 1.845 -1.785 0.976
C -1.599 -1.212 0.238
C 1.841 0.245 0.867
H 2.197 0.362 1.895
C -0.876 -0.649 -0.987
C 0.345 0.548 0.837
H -2.134 1.534 0.205
C -0.286 0.699 -0.561

C[C@@H]1[C@@H](OCCO)C[C@@H]2CCC[C@@]21CN, C12H23NO2

Vibrational wavenumbers, cm⁻¹: 28, 42, 83, 88, 117, 120, 187, 198, 206, 218, 229, 248, 270, 275, 295, 372, 395, 410, 429, 468, 508, 530, 553, 594, 620, 654, 730, 823, 844, 861, 865, 889, 900, 916, 924, 947, 979, 981, 997, 1025, 1030, 1058, 1074, 1083, 1097, 1102, 1118, 1137, 1142, 1169, 1173, 1186, 1196, 1220, 1237, 1242, 1257, 1264, 1271, 1291, 1313, 1318, 1325, 1340, 1340, 1355, 1364, 1366, 1381, 1383, 1396, 1413, 1420, 1430, 1450, 1490, 1497, 1497, 1501, 1505, 1508, 1512, 1513, 1516, 1664, 2960, 2975, 2994, 3018, 3019, 3020, 3033, 3038, 3040, 3043, 3051, 3064, 3080, 3082, 3095, 3098, 3102, 3106, 3108, 3119, 3518, 3599, 3815
Zero-point energy: 9.419 eV
Entropy at 298.15 K (vibrations below 60 cm^-1 counted as 60): 521.9 J/(mol K)
Rotational constants (GHz): 1.003, 0.338, 0.316

38
C[C@@H]1[C@@H](OCCO)C[C@@H]2CCC[C@@]21CN
H -0.744 1.667 -5.093
C -0.953 -0.092 0.321
C -1.166 1.618 -4.091
H -0.426 1.757 3.832
H -1.325 1.770 2.487
C 0.097 -0.462 1.385
H 0.711 1.210 -3.146
H 3.467 -0.591 1.031
C -0.290 0.772 -3.203
H -1.229 -0.522 3.071
O -0.899 0.757 -1.925
C -0.126 0.096 -0.942
H -1.332 0.909 0.555
N -0.441 1.462 2.866
H -0.169 -2.490 2.199
C 1.425 0.210 0.895
H 0.780 1.912 -0.298
H -2.160 1.165 -4.154
H 1.747 0.955 1.621
H -1.465 2.877 -2.676
H 2.372 -2.989 1.542
C -0.313 0.008 2.781
H -2.683 -1.127 1.113
C 2.458 -0.924 0.792
H -0.209 -0.248 -3.598
H 0.240 -2.445 0.490
H -2.820 -0.661 -0.583
H 0.463 -0.295 3.486
C 1.090 0.875 -0.445
C 0.431 -1.966 1.453
H 2.478 -1.314 -0.230
C -2.133 -1.034 0.175
H 0.180 -0.885 -1.335
O -1.249 2.945 -3.610
C 1.933 -2.009 1.727
H 2.139 -1.745 2.766
H 1.934 0.865 -1.134
H -1.814 -2.032 -0.125